**Conformers (calculated, gas phase, atoms numbered as in the SMILES, hydrogens last, ±0.4 kJ/mol)**

**C[C@H]1CCC[C@@H](c2ccccc2)C1**

conformer,shape,relative energy (kJ/mol)
1,C5-C6-C7-C8 -119°; C1 on C2 equatorial; C7 on C6 equatorial,0.0
2,C5-C6-C7-C8 -110°,27.0
3,C5-C6-C7-C8 -125°,32.4

**ONc1ccc(SC[C@]23C[C@H](Cl)CN[C@@H]2C[C@@H]2CNCC[C@@H]23)cn1**

conformer,shape,relative energy (kJ/mol)
1,H25-O1-N2-C3 -125°; O1-N2-C3-C4 34°; C5-C6-S7-C8 -49°; C6-S7-C8-C9 -120°; S7-C8-C9-C10 -46°,0.0
2,H25-O1-N2-C3 -124°; O1-N2-C3-C4 33°; C5-C6-S7-C8 -63°; C6-S7-C8-C9 174°; S7-C8-C9-C10 -49°,1.7
3,H25-O1-N2-C3 -7°; O1-N2-C3-C4 -169°; C5-C6-S7-C8 -70°; C6-S7-C8-C9 175°; S7-C8-C9-C10 -50°; hydrogen bond O1-H···N24 1.89 Å,5.4
4,H25-O1-N2-C3 -6°; O1-N2-C3-C4 -170°; C5-C6-S7-C8 -134°; C6-S7-C8-C9 141°; S7-C8-C9-C10 -53°; hydrogen bond O1-H···N24 1.89 Å,5.8
5,H25-O1-N2-C3 -124°; O1-N2-C3-C4 35°; C5-C6-S7-C8 170°; C6-S7-C8-C9 -180°; S7-C8-C9-C10 -50°,6.5

**ONc1ccc(SC[C@]23C[C@@H](Cl)CN[C@H]2C[C@H]2CNCC[C@@H]23)cn1**

conformer,shape,relative energy (kJ/mol)
1,H25-O1-N2-C3 -124°; O1-N2-C3-C4 31°; C5-C6-S7-C8 96°; C6-S7-C8-C9 171°; S7-C8-C9-C10 66°,0.0
2,H25-O1-N2-C3 -126°; O1-N2-C3-C4 33°; C5-C6-S7-C8 154°; C6-S7-C8-C9 -174°; S7-C8-C9-C10 171°,9.4
3,H25-O1-N2-C3 -7°; O1-N2-C3-C4 -169°; C5-C6-S7-C8 -125°; C6-S7-C8-C9 78°; S7-C8-C9-C10 51°; hydrogen bond O1-H···N24 1.90 Å,9.7
4,H25-O1-N2-C3 8°; O1-N2-C3-C4 169°; C5-C6-S7-C8 -130°; C6-S7-C8-C9 75°; S7-C8-C9-C10 53°; hydrogen bond O1-H···N24 1.91 Å,10.4
5,H25-O1-N2-C3 -7°; O1-N2-C3-C4 -169°; C5-C6-S7-C8 -95°; C6-S7-C8-C9 177°; S7-C8-C9-C10 -46°; C8 on C9 axial; C22 on C9 equatorial; Cl12 on C11 equatorial; C16 on C15 axial; C16 on C17 equatorial; C9 on C22 equatorial; hydrogen bond O1-H···N24 1.91 Å,10.6

**CS[C@H](N)C(=O)NCCCl**

conformer,shape,relative energy (kJ/mol)
1,C1-S2-C3-N4 58°; S2-C3-N4-H15 82°; S2-C3-C5-O6 147°; C3-C5-N7-C8 180°; C5-N7-C8-C9 -76°,0.0
2,C1-S2-C3-N4 64°; S2-C3-N4-H15 163°; S2-C3-C5-O6 -75°; C3-C5-N7-C8 -177°; C5-N7-C8-C9 80°,7.5
3,C1-S2-C3-N4 64°; S2-C3-N4-H15 164°; S2-C3-C5-O6 -79°; C3-C5-N7-C8 174°; C5-N7-C8-C9 -73°,8.7
4,C1-S2-C3-N4 -168°; S2-C3-N4-H15 73°; S2-C3-C5-O6 -56°; C3-C5-N7-C8 174°; C5-N7-C8-C9 -77°,9.1
5,C1-S2-C3-N4 -164°; S2-C3-N4-H15 69°; S2-C3-C5-O6 -43°; C3-C5-N7-C8 -177°; C5-N7-C8-C9 79°,9.3

**CSC[C@H](C)OC(=O)CCN**

conformer,shape,relative energy (kJ/mol)
1,C1-S2-C3-C4 -78°; S2-C3-C4-C5 -75°; C3-C4-O6-C7 -80°; C4-O6-C7-O8 0°; O6-C7-C9-C10 177°,0.0
2,C1-S2-C3-C4 66°; S2-C3-C4-C5 179°; C3-C4-O6-C7 -105°; C4-O6-C7-O8 -3°; O6-C7-C9-C10 -123°,1.0
3,C1-S2-C3-C4 -80°; S2-C3-C4-C5 -77°; C3-C4-O6-C7 -80°; C4-O6-C7-O8 -5°; O6-C7-C9-C10 -122°,4.2
4,C1-S2-C3-C4 -81°; S2-C3-C4-C5 -172°; C3-C4-O6-C7 -154°; C4-O6-C7-O8 1°; O6-C7-C9-C10 -166°,4.4
5,C1-S2-C3-C4 68°; S2-C3-C4-C5 175°; C3-C4-O6-C7 -103°; C4-O6-C7-O8 -9°; O6-C7-C9-C10 176°,7.2

**CC#CCN(C)C(=O)CC1CC1**

conformer,shape,relative energy (kJ/mol)
1,C3-C4-N5-C6 -76°; C4-N5-C7-O8 -168°; N5-C7-C9-C10 -177°; C7-C9-C10-C11 88°,0.0
2,C3-C4-N5-C6 -66°; C4-N5-C7-O8 -169°; N5-C7-C9-C10 -81°; C7-C9-C10-C11 -144°,0.5
3,C3-C4-N5-C6 -76°; C4-N5-C7-O8 -164°; N5-C7-C9-C10 174°; C7-C9-C10-C11 -159°,0.6
4,C3-C4-N5-C6 65°; C4-N5-C7-O8 -6°; N5-C7-C9-C10 -80°; C7-C9-C10-C11 -145°,1.0
5,C3-C4-N5-C6 -64°; C4-N5-C7-O8 9°; N5-C7-C9-C10 176°; C7-C9-C10-C11 -89°,1.5